# Computed conformers (gas phase, atoms numbered as in the SMILES, hydrogens last, machine-learned potential, ±0.4 kJ/mol)

## NCC/C=C/c1cccc(F)c1

| conformer | shape | ΔE (kJ/mol) |
| --- | --- | --- |
| 1 | H13-N1-C2-C3 179°; N1-C2-C3-C4 -66°; C2-C3-C4-C5 112°; C4-C5-C6-C7 167° | 0.0 |
| 2 | H13-N1-C2-C3 61°; N1-C2-C3-C4 -66°; C2-C3-C4-C5 110°; C4-C5-C6-C7 1° | 0.9 |
| 3 | H13-N1-C2-C3 70°; N1-C2-C3-C4 64°; C2-C3-C4-C5 126°; C4-C5-C6-C7 -179° | 3.0 |
| 4 | H13-N1-C2-C3 71°; N1-C2-C3-C4 64°; C2-C3-C4-C5 125°; C4-C5-C6-C7 10° | 3.5 |
| 5 | H13-N1-C2-C3 -59°; N1-C2-C3-C4 178°; C2-C3-C4-C5 115°; C4-C5-C6-C7 -173° | 3.7 |

## NCC/C=C/c1cccc(N)c1

| conformer | shape | ΔE (kJ/mol) |
| --- | --- | --- |
| 1 | H13-N1-C2-C3 -60°; N1-C2-C3-C4 66°; C2-C3-C4-C5 -111°; C4-C5-C6-C7 -167°; C9-C10-N11-H24 -158° | 0.0 |
| 2 | H13-N1-C2-C3 178°; N1-C2-C3-C4 -66°; C2-C3-C4-C5 111°; C4-C5-C6-C7 -14°; C9-C10-N11-H24 -157° | 0.0 |
| 3 | H13-N1-C2-C3 178°; N1-C2-C3-C4 -67°; C2-C3-C4-C5 110°; C4-C5-C6-C7 -2°; C9-C10-N11-H24 -27° | 0.1 |
| 4 | H13-N1-C2-C3 63°; N1-C2-C3-C4 63°; C2-C3-C4-C5 -112°; C4-C5-C6-C7 11°; C9-C10-N11-H24 -156° | 0.8 |
| 5 | H13-N1-C2-C3 53°; N1-C2-C3-C4 -65°; C2-C3-C4-C5 110°; C4-C5-C6-C7 12°; C9-C10-N11-H24 156° | 0.8 |

## NCC/C=C\c1cccc(N)c1

| conformer | shape | ΔE (kJ/mol) |
| --- | --- | --- |
| 1 | H13-N1-C2-C3 63°; N1-C2-C3-C4 -65°; C2-C3-C4-C5 116°; C4-C5-C6-C7 139°; C9-C10-N11-H24 -159° | 0.0 |
| 2 | H13-N1-C2-C3 -59°; N1-C2-C3-C4 -65°; C2-C3-C4-C5 105°; C4-C5-C6-C7 -130°; C9-C10-N11-H24 -27° | 4.8 |
| 3 | H13-N1-C2-C3 55°; N1-C2-C3-C4 -66°; C2-C3-C4-C5 107°; C4-C5-C6-C7 51°; C9-C10-N11-H24 27° | 5.2 |
| 4 | H13-N1-C2-C3 -176°; N1-C2-C3-C4 -173°; C2-C3-C4-C5 104°; C4-C5-C6-C7 146°; C9-C10-N11-H24 -26° | 5.7 |
| 5 | H13-N1-C2-C3 57°; N1-C2-C3-C4 179°; C2-C3-C4-C5 108°; C4-C5-C6-C7 138°; C9-C10-N11-H24 26° | 6.0 |

## NCC/C=C\c1cccc(O)c1

| conformer | shape | ΔE (kJ/mol) |
| --- | --- | --- |
| 1 | H13-N1-C2-C3 -179°; N1-C2-C3-C4 -64°; C2-C3-C4-C5 115°; C4-C5-C6-C7 -41°; C9-C10-O11-H24 0° | 0.0 |
| 2 | H13-N1-C2-C3 -177°; N1-C2-C3-C4 -63°; C2-C3-C4-C5 115°; C4-C5-C6-C7 141°; C9-C10-O11-H24 0° | 0.8 |
| 3 | H13-N1-C2-C3 60°; N1-C2-C3-C4 65°; C2-C3-C4-C5 -119°; C4-C5-C6-C7 136°; C9-C10-O11-H24 1° | 3.2 |
| 4 | H13-N1-C2-C3 -56°; N1-C2-C3-C4 65°; C2-C3-C4-C5 -107°; C4-C5-C6-C7 130°; C9-C10-O11-H24 179° | 3.6 |
| 5 | H13-N1-C2-C3 62°; N1-C2-C3-C4 -179°; C2-C3-C4-C5 -109°; C4-C5-C6-C7 -138°; C9-C10-O11-H24 -177° | 5.1 |

## NCC/C=C\c1cccc([N+](=O)[O-])c1

| conformer | shape | ΔE (kJ/mol) |
| --- | --- | --- |
| 1 | H15-N1-C2-C3 -176°; N1-C2-C3-C4 -63°; C2-C3-C4-C5 114°; C4-C5-C6-C7 -41°; C9-C10-N11-O12 1° | 0.0 |
| 2 | H15-N1-C2-C3 72°; N1-C2-C3-C4 -62°; C2-C3-C4-C5 112°; C4-C5-C6-C7 142°; C9-C10-N11-O12 180° | 1.7 |
| 3 | H15-N1-C2-C3 172°; N1-C2-C3-C4 -65°; C2-C3-C4-C5 -146°; C4-C5-C6-C7 148°; C9-C10-N11-O12 -179° | 5.3 |
| 4 | H15-N1-C2-C3 -66°; N1-C2-C3-C4 -178°; C2-C3-C4-C5 -134°; C4-C5-C6-C7 -41°; C9-C10-N11-O12 -180° | 7.9 |

## NCc1cccc(/C=C\CBr)c1

| conformer | shape | ΔE (kJ/mol) |
| --- | --- | --- |
| 1 | H13-N1-C2-C3 -63°; N1-C2-C3-C4 -114°; C6-C7-C8-C9 137°; C8-C9-C10-Br11 105° | 0.0 |
| 2 | H13-N1-C2-C3 65°; N1-C2-C3-C4 45°; C6-C7-C8-C9 144°; C8-C9-C10-Br11 104° | 0.3 |
| 3 | H13-N1-C2-C3 58°; N1-C2-C3-C4 84°; C6-C7-C8-C9 142°; C8-C9-C10-Br11 105° | 0.8 |
| 4 | H13-N1-C2-C3 176°; N1-C2-C3-C4 141°; C6-C7-C8-C9 39°; C8-C9-C10-Br11 -105° | 1.1 |
| 5 | H13-N1-C2-C3 -59°; N1-C2-C3-C4 86°; C6-C7-C8-C9 -40°; C8-C9-C10-Br11 105° | 1.7 |